# Conformers, calculated (gas phase, atoms numbered as in the SMILES, hydrogens last, from a machine-learned potential, ±0.004 eV)

## CC#C/C=C\C=N/c1cccs1

| conformer | shape | ΔE (eV) |
| --- | --- | --- |
| 1 | C4-C5-C6-N7 174°; C6-N7-C8-C9 -47° | 0.000 |
| 2 | C4-C5-C6-N7 174°; C6-N7-C8-C9 164° | 0.004 |

## CC#C/C=C\C=N\c1cccs1

| conformer | shape | ΔE (eV) |
| --- | --- | --- |
| 1 | C4-C5-C6-N7 -179°; C6-N7-C8-C9 -28° | 0.000 |
| 2 | C4-C5-C6-N7 0°; C6-N7-C8-C9 -179° | 0.130 |
| 3 | C4-C5-C6-N7 -6°; C6-N7-C8-C9 -33° | 0.194 |

## CC#C/N=C/C=C/CC(=O)O

| conformer | shape | ΔE (eV) |
| --- | --- | --- |
| 1 | N4-C5-C6-C7 -179°; C6-C7-C8-C9 134°; C7-C8-C9-O10 14°; C8-C9-O11-H20 -178° | 0.000 |
| 2 | N4-C5-C6-C7 -180°; C6-C7-C8-C9 132°; C7-C8-C9-O10 11°; C8-C9-O11-H20 -179° | 0.000 |
| 3 | N4-C5-C6-C7 -179°; C6-C7-C8-C9 120°; C7-C8-C9-O10 -128°; C8-C9-O11-H20 180° | 0.023 |
| 4 | N4-C5-C6-C7 -180°; C6-C7-C8-C9 4°; C7-C8-C9-O10 27°; C8-C9-O11-H20 -177° | 0.085 |

## CC#C/N=C/C=C\CC(=O)O

| conformer | shape | ΔE (eV) |
| --- | --- | --- |
| 1 | N4-C5-C6-C7 -28°; C6-C7-C8-C9 95°; C7-C8-C9-O10 102°; C8-C9-O11-H20 0°; hydrogen bond O11-H···N4 1.82 Å | 0.000 |
| 2 | N4-C5-C6-C7 179°; C6-C7-C8-C9 146°; C7-C8-C9-O10 10°; C8-C9-O11-H20 -179° | 0.032 |
| 3 | N4-C5-C6-C7 180°; C6-C7-C8-C9 141°; C7-C8-C9-O10 8°; C8-C9-O11-H20 -179° | 0.033 |
| 4 | N4-C5-C6-C7 -179°; C6-C7-C8-C9 -107°; C7-C8-C9-O10 117°; C8-C9-O11-H20 179° | 0.052 |
| 5 | N4-C5-C6-C7 -179°; C6-C7-C8-C9 -91°; C7-C8-C9-O10 105°; C8-C9-O11-H20 177° | 0.054 |

## CC#C/N=C\C=C/CC(=O)O

| conformer | shape | ΔE (eV) |
| --- | --- | --- |
| 1 | N4-C5-C6-C7 179°; C6-C7-C8-C9 147°; C7-C8-C9-O10 11°; C8-C9-O11-H20 -178° | 0.000 |
| 2 | N4-C5-C6-C7 179°; C6-C7-C8-C9 146°; C7-C8-C9-O10 11°; C8-C9-O11-H20 -178° | 0.000 |
| 3 | N4-C5-C6-C7 179°; C6-C7-C8-C9 147°; C7-C8-C9-O10 11°; C8-C9-O11-H20 -178° | 0.000 |
| 4 | N4-C5-C6-C7 180°; C6-C7-C8-C9 152°; C7-C8-C9-O10 14°; C8-C9-O11-H20 -178° | 0.000 |
| 5 | N4-C5-C6-C7 178°; C6-C7-C8-C9 108°; C7-C8-C9-O10 81°; C8-C9-O11-H20 177° | 0.031 |

## CC#C/N=C\C=C\CC(=O)O

| conformer | shape | ΔE (eV) |
| --- | --- | --- |
| 1 | N4-C5-C6-C7 -179°; C6-C7-C8-C9 133°; C7-C8-C9-O10 13°; C8-C9-O11-H20 -178° | 0.000 |
| 2 | N4-C5-C6-C7 -180°; C6-C7-C8-C9 2°; C7-C8-C9-O10 26°; C8-C9-O11-H20 -177° | 0.072 |
| 3 | N4-C5-C6-C7 180°; C6-C7-C8-C9 109°; C7-C8-C9-O10 144°; C8-C9-O11-H20 4° | 0.197 |